**Bond strengths of CSc1cocc1C#N (computed, isolated molecules, 298.15 K, from a machine-learned potential, ±2 kJ/mol)**

bond: radicals formed | bond dissociation enthalpy (kJ/mol)
C-S: methyl radical, [CH3] + N#Cc1cocc1[S] | 281
C-S: C[S] + N#Cc1[c]coc1 | 395
C-C: CSc1[c]coc1 + [C]#N | 590
C-H: [CH2]Sc1cocc1C#N + hydrogen atom, [H] | 401
C-H: CSc1[c]occ1C#N + hydrogen atom, [H] | 509
C-H: CSc1co[c]c1C#N + hydrogen atom, [H] | 504